# Enthalpies of isomers, calculated (isolated molecules, 298.15 K)

## C5H5N3O (±0.19 kcal/mol)

isomer: relative enthalpy (kcal/mol)
O/N=C\c1cccnn1: 1.9
O/N=C/c1cccnn1: 0.0

## C3H9NO2S2 (±0.4 kcal/mol)

CCS(=O)(=O)NCS: 0.0
CS(=O)(=O)[C@@H](N)CS: 1.5
CS(=O)(=O)CSCN: 4.3
CNS(=O)(=O)CSC: 3.6
CS(=O)(=O)CNCS: 9.2

## C12H16S (±0.2 kcal/mol)

C=C[C@@H](C#CC)S/C=C\C1CCC1: 0.0
C=C[C@@H](C#CC)S/C=C/C1CCC1: 0.1

## C13H15FO2 (±0.3 kcal/mol)

CC(C)[C@@H]1COC(=O)[C@H]1c1ccc(F)cc1: 0.0
CC(C)[C@@H]1COC(=O)[C@@H]1c1ccc(F)cc1: 1.1

## C7H11NO (±0.19 kcal/mol)

C=C(C)[C@@H]1C[C@H]1C(N)=O: 0.0
C=C(C)[C@@H]1C[C@@H]1C(N)=O: 2.5

## C6H6O2S2 (±0.5 kcal/mol)

CSc1ccc(C(=O)O)s1: 0.0
CC(=O)Oc1ccc(S)s1: 14.2
COC(=O)c1cscc1S: 7.6
COC(=O)c1csc(S)c1: 8.5
CSc1cscc1C(=O)O: 1.1
CC(=O)Oc1cscc1S: 9.6
COC(=O)c1ccc(S)s1: 8.9

## C13H25N (±0.2 kcal/mol)

C=C[C@@H](N/C=C/C(C)(C)C)C(C)(C)C: 0.0
C=C[C@@H](N/C=C\C(C)(C)C)C(C)(C)C: 1.8

## C8H16BrN3O2S (±0.2 kcal/mol)

OC[C@@H]1[C@@H](CN/C=N\O)[C@@H](Br)CN[C@H]1S: 0.0
OC[C@@H]1[C@@H](CN/C=N/O)[C@H](Br)CN[C@@H]1S: 4.0
OC[C@@H]1[C@@H](CN/C=N/O)[C@H](Br)CN[C@H]1S: 3.2
OC[C@@H]1[C@@H](CN/C=N/O)[C@@H](Br)CN[C@@H]1S: 3.2